Calculated bond strengths (gas phase, 298.15 K, ±2 kJ/mol):

c1cnc2c(c1)OCC2:

bond: radicals formed; bond dissociation enthalpy (kJ/mol)
- C-H: [CH]1COc2cccnc21 + hydrogen atom, [H]; 359
- C-H: [CH]1Cc2ncccc2O1 + hydrogen atom, [H]; 397
- C-H: [c]1ccc2c(n1)CCO2 + hydrogen atom, [H]; 457
- C-H: [c]1cnc2c(c1)OCC2 + hydrogen atom, [H]; 473
- C-H: [c]1ccnc2c1OCC2 + hydrogen atom, [H]; 477

c1cnc2c(c1)SCC2:

- C-H: [CH]1CSc2cccnc21 + hydrogen atom, [H]; 358
- C-H: [CH]1Cc2ncccc2S1 + hydrogen atom, [H]; 381
- C-H: [c]1ccc2c(n1)CCS2 + hydrogen atom, [H]; 454
- C-H: [c]1ccnc2c1SCC2 + hydrogen atom, [H]; 471
- C-H: [c]1cnc2c(c1)SCC2 + hydrogen atom, [H]; 474

c1cnc2c(n1)CC2:

- C-H: [CH]1Cc2nccnc21 + hydrogen atom, [H]; 390
- C-H: [c]1cnc2c(n1)CC2 + hydrogen atom, [H]; 454

c1cnc2c(n1)CCC2:

- C-H: [CH]1CCc2nccnc21 + hydrogen atom, [H]; 363
- C-H: [CH]1Cc2nccnc2C1 + hydrogen atom, [H]; 406
- C-H: [c]1cnc2c(n1)CCC2 + hydrogen atom, [H]; 452

c1cnc2c(n1)CCO2:

- C-H: [CH]1COc2nccnc21 + hydrogen atom, [H]; 354
- C-H: [CH]1Cc2nccnc2O1 + hydrogen atom, [H]; 399
- C-H: [c]1cnc2c(n1)OCC2 + hydrogen atom, [H]; 455
- C-H: [c]1cnc2c(n1)CCO2 + hydrogen atom, [H]; 461

c1cnc2cnoc2c1:

- C-H: [c]1ccc2oncc2n1 + hydrogen atom, [H]; 455
- C-H: [c]1cnc2cnoc2c1 + hydrogen atom, [H]; 476
- C-H: [c]1ccnc2cnoc12 + hydrogen atom, [H]; 479
- C-H: [c]1noc2cccnc12 + hydrogen atom, [H]; 491

c1cnc2cnsc2c1:

- C-H: [c]1ccc2sncc2n1 + hydrogen atom, [H]; 451
- C-H: [c]1nsc2cccnc12 + hydrogen atom, [H]; 465
- C-H: [c]1ccnc2cnsc12 + hydrogen atom, [H]; 471
- C-H: [c]1cnc2cnsc2c1 + hydrogen atom, [H]; 476

c1cnc2cocc2n1:

- C-H: [c]1cnc2cocc2n1 + hydrogen atom, [H]; 444
- C-H: [c]1occ2nccnc12 + hydrogen atom, [H]; 502